Enthalpies of isomers (computed, isolated molecules, 298.15 K)

**C10H9N5OS (±3 kJ/mol)**

isomer	ΔH relative to the lowest isomer listed (kJ/mol)
CC(=O)Nc1ccnc(/C=N/c2nncs2)c1	0
NC(=O)c1ncncc1N[C@H]1Nc2cscc21	61
O=C(Cc1nnns1)[C@H]1CCc2cncnc21	63

**C9H15N (±1.9 kJ/mol)**

isomer	ΔH relative to the lowest isomer listed (kJ/mol)
CC(C)(C)[C@H]1CC[C@@H]1C#N	0
NC1=CCC[C@H]1C1CCC1	42
CN(C)C1=C[C@H]2CC[C@@H]1C2	42
N[C@H]1CCC=C1C1CCC1	59
NCC1=CCC[C@H]1C1CC1	71
C=CC1=CCC[C@H]1N(C)C	75
N/C(=C\C1CCC1)C1CC1	137
C=C(C)[C@H]1C=C(N(C)C)C1	146
C=CCC1=C[C@H](N(C)C)C1	185
CN(C)[C@H]1C=C(C2CC2)C1	208
C#CC[C@H]1CC[C@@H]1N(C)C	217
CN(C)[C@H]1C=C1C1CCC1	291

**C4H8O3S2 (±0.8 kJ/mol)**

isomer	ΔH relative to the lowest isomer listed (kJ/mol)
CS(=O)(=O)O/C=C\CS	0
CS(=O)(=O)O/C=C/CS	5

**C12H25N (±1 kJ/mol)**

isomer	ΔH relative to the lowest isomer listed (kJ/mol)
CC(C)[C@H]1C[C@@H](C)C[C@@H](N(C)C)C1	0
CC(C)[C@H]1C[C@@H](C)C[C@H](N(C)C)C1	0
CC(C)[C@H]1C[C@H](C)C[C@H](N(C)C)C1	6
CC(C)[C@H]1C[C@H](C)C[C@@H](N(C)C)C1	8

**C18H28N2O2S (±1.4 kJ/mol)**

isomer	ΔH relative to the lowest isomer listed (kJ/mol)
CO[C@H]1CC[C@@H]2CCC[C@]2(COc2ccc(SC)nc2)[C@@H]1CN	0
CO[C@H]1CC[C@H]2CCC[C@]2(COc2ccc(SC)nc2)[C@H]1CN	1
CO[C@H]1CC[C@@H]2CCC[C@]2(COc2ccc(SC)nc2)[C@H]1CN	1
CO[C@H]1CC[C@H]2CCC[C@]2(COc2ccc(SC)nc2)[C@@H]1CN	6

**C14H25OPS (±1.1 kJ/mol)**

isomer	ΔH relative to the lowest isomer listed (kJ/mol)
CP(C)[C@H]1CCC[C@H]1O[C@]12CCC[C@H]1[C@@H](S)C2	0
CP(C)[C@H]1CCC[C@@H]1O[C@]12CCC[C@H]1[C@@H](S)C2	3
CP(C)[C@H]1CCC[C@H]1O[C@]12CCC[C@H]1[C@H](S)C2	4

**C14H16N2 (±3 kJ/mol)**

isomer	ΔH relative to the lowest isomer listed (kJ/mol)
CC(C)(C)c1nccc(-c2ccccc2)n1	0
CC(C)c1ncccc1-c1ccc(N)cc1	6
CC(C)c1cccnc1-c1ccc(N)cc1	15
NCNc1cccc(Cc2ccccc2)c1	38
CC(C)(C)c1ncccc1-c1ccncc1	52
CC(C)(C)c1cccnc1-c1ccncc1	63
Cc1ccc(-c2ncccc2N(C)C)cc1	76
CN(C)c1cccnc1Cc1ccccc1	87

**C8H13NO (±1.9 kJ/mol)**

isomer	ΔH relative to the lowest isomer listed (kJ/mol)
C=CCCC(=N)CC(C)=O	0
CC(=O)CCC(=N)C1CC1	13
CC(=O)CC(=N)C1CCC1	15
CC(=O)C(=N)CC1CCC1	21
N=C(CC1CCC1)[C@H]1CO1	141
C=CC/C(CC(=C)C)=N\O	159
C=C(C)/C(CC1CC1)=N/O	181
C#CC/C(CC(C)C)=N\O	212